Bond strengths, computed (isolated molecules, 298.15 K, ±0.5 kcal/mol)

CC(C)(C)CC=CCCO

bond: radicals formed; bond dissociation enthalpy (kcal/mol)
C-C: [CH3] (methyl radical) + C[C](C)CC=CCCO; 87.4
C-C: C[C](C)C (tert-butyl radical) + [CH2]C=CCCO; 72.8
C-C: [CH2]C(C)(C)C + [CH]=CCCO; 101.9
C-C: [CH]=CCC(C)(C)C + [CH2]CO; 102.5
C-C: [CH2]C=CCC(C)(C)C + [CH2]O; 73.0
C-O: [CH2]CC=CCC(C)(C)C + [OH] (hydroxyl radical); 95.6
C-H: [CH2]C(C)(C)CC=CCCO + [H] (hydrogen atom); 101.7
C-H: CC(C)(C)[CH]C=CCCO + [H] (hydrogen atom); 88.5
C-H: CC(C)(C)C[C]=CCCO + [H] (hydrogen atom); 108.0
C-H: CC(C)(C)CC=[C]CCO + [H] (hydrogen atom); 108.6
C-H: CC(C)(C)CC=C[CH]CO + [H] (hydrogen atom); 87.4
C-H: CC(C)(C)CC=CC[CH]O + [H] (hydrogen atom); 94.9
O-H: CC(C)(C)CC=CCC[O] + [H] (hydrogen atom); 106.3

O=[N+]([O-])CO[SiH3]

C-O: [CH2][N+](=O)[O-] + [O][SiH3]; 97.5
O-Si: [O]C[N+](=O)[O-] + [SiH3]; 114.2
C-H: O=[N+]([O-])[CH]O[SiH3] + [H] (hydrogen atom); 88.3
Si-H: O=[N+]([O-])CO[SiH2] + [H] (hydrogen atom); 93.2
C-N: O=[N+][O-] + [CH2]O[SiH3]; 59.9

CC(C)c1ccc2ccc(N(C)C)cc2n1

C-C: [CH3] (methyl radical) + C[CH]c1ccc2ccc(N(C)C)cc2n1; 76.7
C-C: C[CH]C (isopropyl radical) + CN(C)c1ccc2cc[c]nc2c1; 96.5
C-N: CC(C)c1ccc2cc[c]cc2n1 + C[N]C; 95.5
C-N: C[N]c1ccc2ccc(C(C)C)nc2c1 + [CH3] (methyl radical); 69.7
C-H: [CH2]C(C)c1ccc2ccc(N(C)C)cc2n1 + [H] (hydrogen atom); 102.0
C-H: C[C](C)c1ccc2ccc(N(C)C)cc2n1 + [H] (hydrogen atom); 86.1
C-H: CC(C)c1[c]cc2ccc(N(C)C)cc2n1 + [H] (hydrogen atom); 113.0
C-H: CC(C)c1c[c]c2ccc(N(C)C)cc2n1 + [H] (hydrogen atom); 112.0
C-H: CC(C)c1ccc2[c]cc(N(C)C)cc2n1 + [H] (hydrogen atom); 112.5
C-H: CC(C)c1ccc2c[c]c(N(C)C)cc2n1 + [H] (hydrogen atom); 111.1
C-H: [CH2]N(C)c1ccc2ccc(C(C)C)nc2c1 + [H] (hydrogen atom); 90.5
C-H: CC(C)c1ccc2ccc(N(C)C)[c]c2n1 + [H] (hydrogen atom); 114.1